Relaxed molecules: calculated positions (nm); atoms in the order of the SMILES, hydrogens last

## O=C(B(O)O)[C@@H]1CO1

13
O=C(B(O)O)[C@@H]1CO1
O -0.1297 0.1138 -0.0281
C -0.0268 0.0489 -0.0183
B 0.0581 0.0230 -0.1522
O 0.1725 -0.0490 -0.1459
O 0.0108 0.0750 -0.2672
C 0.0166 -0.0067 0.1138
C -0.0858 -0.0693 0.1991
O -0.0340 0.0589 0.2294
H 0.2153 -0.0582 -0.2313
H -0.0713 0.1226 -0.2494
H 0.1190 -0.0410 0.1207
H -0.0565 -0.1487 0.2664
H -0.1880 -0.0693 0.1632

Double bond: O1=C2

## CS/C=C/C[S@@](C)=O

18
CS/C=C/C[S@@](C)=O
C 0.2981 0.0408 0.1655
S 0.2026 0.1468 0.0554
C 0.0458 0.0726 0.0732
C -0.0598 0.1023 -0.0035
C -0.1899 0.0321 0.0124
S -0.1878 -0.1392 -0.0537
C -0.1304 -0.0998 -0.2192
O -0.0755 -0.2088 0.0135
H 0.2599 0.0471 0.2671
H 0.4003 0.0779 0.1636
H 0.2962 -0.0620 0.1307
H 0.0371 -0.0015 0.1518
H -0.0498 0.1736 -0.0844
H -0.2726 0.0833 -0.0367
H -0.2163 0.0164 0.1169
H -0.1236 -0.1942 -0.2728
H -0.0322 -0.0536 -0.2117
H -0.2020 -0.0340 -0.2681

Double bonds: C3=C4, S6=O8

C3=C4 E: S2 and C5 on opposite sides